# Calculated conformers (gas phase, atoms numbered as in the SMILES, hydrogens last, machine-learned potential, ±0.004 eV)

## NC1(N)C[C@@H](F)[C@@](O)(CCO)C1

{"conformer": "1", "shape": "H13-N1-C2-N3 -59°; N1-C2-N3-H15 63°; C5-C7-O8-H20 -78°; C5-C7-C9-C10 -68°; C7-C9-C10-O11 -72°; hydrogen bond O8-H···N3 1.90 Å; hydrogen bond O11-H···O8 1.96 Å", "delta_e_ev": 0.000}
{"conformer": "2", "shape": "H13-N1-C2-N3 57°; N1-C2-N3-H15 180°; C5-C7-O8-H20 84°; C5-C7-C9-C10 -52°; C7-C9-C10-O11 -58°; hydrogen bond N3-H···O8 2.28 Å; hydrogen bond O8-H···O11 1.92 Å", "delta_e_ev": 0.061}
{"conformer": "3", "shape": "H13-N1-C2-N3 54°; N1-C2-N3-H15 67°; C5-C7-O8-H20 -78°; C5-C7-C9-C10 -64°; C7-C9-C10-O11 -178°; hydrogen bond O8-H···N1 1.94 Å", "delta_e_ev": 0.080}
{"conformer": "4", "shape": "H13-N1-C2-N3 178°; N1-C2-N3-H15 59°; C5-C7-O8-H20 165°; C5-C7-C9-C10 177°; C7-C9-C10-O11 61°; hydrogen bond O8-H···O11 1.94 Å", "delta_e_ev": 0.103}
{"conformer": "5", "shape": "H13-N1-C2-N3 59°; N1-C2-N3-H15 179°; C5-C7-O8-H20 65°; C5-C7-C9-C10 -92°; C7-C9-C10-O11 48°; hydrogen bond O8-H···O11 2.13 Å", "delta_e_ev": 0.166}

## NC1(N)CC[C@@]2(O)SC[C@@H](S(N)(=O)=O)[C@@H]12

{"conformer": "1", "shape": "H16-N1-C2-N3 178°; N1-C2-N3-H18 -32°; C5-C6-O7-H24 87°; C9-C10-S11-N12 174°; C10-S11-N12-H28 73°; hydrogen bond N1-H···O14 2.22 Å; hydrogen bond N3-H···O14 2.29 Å; hydrogen bond N12-H···N3 2.16 Å", "delta_e_ev": 0.000}
{"conformer": "2", "shape": "H16-N1-C2-N3 63°; N1-C2-N3-H18 -179°; C5-C6-O7-H24 89°; C9-C10-S11-N12 63°; C10-S11-N12-H28 85°; hydrogen bond N12-H···N1 2.07 Å", "delta_e_ev": 0.011}
{"conformer": "3", "shape": "H16-N1-C2-N3 -71°; N1-C2-N3-H18 153°; C5-C6-O7-H24 89°; C9-C10-S11-N12 170°; C10-S11-N12-H28 -61°; hydrogen bond N1-H···O14 2.01 Å; hydrogen bond N12-H···N3 2.03 Å", "delta_e_ev": 0.030}
{"conformer": "4", "shape": "H16-N1-C2-N3 -64°; N1-C2-N3-H18 33°; C5-C6-O7-H24 90°; C9-C10-S11-N12 25°; C10-S11-N12-H28 49°; hydrogen bond N12-H···N3 2.17 Å", "delta_e_ev": 0.059}

## NC1(N)CC[C@@]2(O)SC[C@@H](S(N)(=O)=O)[C@H]12

{"conformer": "1", "shape": "H16-N1-C2-N3 -58°; N1-C2-N3-H18 -62°; C5-C6-O7-H24 97°; C9-C10-S11-N12 -174°; C10-S11-N12-H28 150°; hydrogen bond N3-H···O7 2.24 Å; hydrogen bond N12-H···N1 2.07 Å", "delta_e_ev": 0.000}
{"conformer": "2", "shape": "H16-N1-C2-N3 171°; N1-C2-N3-H18 69°; C5-C6-O7-H24 -76°; C9-C10-S11-N12 -171°; C10-S11-N12-H28 146°; hydrogen bond O7-H···N3 1.91 Å; hydrogen bond N12-H···N1 2.12 Å", "delta_e_ev": 0.013}
{"conformer": "3", "shape": "H16-N1-C2-N3 -177°; N1-C2-N3-H18 -59°; C5-C6-O7-H24 94°; C9-C10-S11-N12 -176°; C10-S11-N12-H28 78°; hydrogen bond N3-H···O7 2.17 Å; hydrogen bond N12-H···N1 2.00 Å", "delta_e_ev": 0.018}
{"conformer": "4", "shape": "H16-N1-C2-N3 -60°; N1-C2-N3-H18 -73°; C5-C6-O7-H24 91°; C9-C10-S11-N12 75°; C10-S11-N12-H28 -76°; hydrogen bond N1-H···O7 2.20 Å; hydrogen bond N3-H···O14 2.29 Å", "delta_e_ev": 0.059}
{"conformer": "5", "shape": "H16-N1-C2-N3 69°; N1-C2-N3-H18 -58°; C5-C6-O7-H24 -76°; C9-C10-S11-N12 -165°; C10-S11-N12-H28 99°; hydrogen bond O7-H···N3 1.91 Å", "delta_e_ev": 0.145}

## NC1(N)CC[C@@]2(O)SC[C@H](S(N)(=O)=O)[C@@H]12

{"conformer": "1", "shape": "H16-N1-C2-N3 -72°; N1-C2-N3-H18 179°; C5-C6-O7-H24 77°; C9-C10-S11-N12 172°; C10-S11-N12-H28 -154°; hydrogen bond N12-H···N3 2.14 Å", "delta_e_ev": 0.000}
{"conformer": "2", "shape": "H16-N1-C2-N3 -60°; N1-C2-N3-H18 -63°; C5-C6-O7-H24 71°; C9-C10-S11-N12 -64°; C10-S11-N12-H28 117°; hydrogen bond N3-H···O14 2.30 Å", "delta_e_ev": 0.035}
{"conformer": "3", "shape": "H16-N1-C2-N3 -65°; N1-C2-N3-H18 -175°; C5-C6-O7-H24 73°; C9-C10-S11-N12 60°; C10-S11-N12-H28 109°", "delta_e_ev": 0.048}
{"conformer": "4", "shape": "H16-N1-C2-N3 -55°; N1-C2-N3-H18 -54°; C5-C6-O7-H24 65°; C9-C10-S11-N12 -57°; C10-S11-N12-H28 75°; hydrogen bond N12-H···O7 2.04 Å", "delta_e_ev": 0.075}
{"conformer": "5", "shape": "H16-N1-C2-N3 56°; N1-C2-N3-H18 52°; C5-C6-O7-H24 -177°; C9-C10-S11-N12 -63°; C10-S11-N12-H28 106°", "delta_e_ev": 0.107}

## NC1(N)CC[C@@H]2[C@@H](C1)[C@@H](CO[C@@H]1CCCOC1)CC[C@H]2C(=O)O

{"conformer": "1", "shape": "H24-N1-C2-N3 48°; N1-C2-N3-H26 67°; C7-C9-C10-O11 57°; C9-C10-O11-C12 122°; C10-O11-C12-C13 -162°", "delta_e_ev": 0.000}
{"conformer": "2", "shape": "H24-N1-C2-N3 58°; N1-C2-N3-H26 -58°; C7-C9-C10-O11 58°; C9-C10-O11-C12 176°; C10-O11-C12-C13 -173°", "delta_e_ev": 0.009}
{"conformer": "3", "shape": "H24-N1-C2-N3 -178°; N1-C2-N3-H26 47°; C7-C9-C10-O11 180°; C9-C10-O11-C12 169°; C10-O11-C12-C13 -174°", "delta_e_ev": 0.066}
{"conformer": "4", "shape": "H24-N1-C2-N3 -179°; N1-C2-N3-H26 48°; C7-C9-C10-O11 178°; C9-C10-O11-C12 -180°; C10-O11-C12-C13 -78°", "delta_e_ev": 0.085}
{"conformer": "5", "shape": "H24-N1-C2-N3 179°; N1-C2-N3-H26 174°; C7-C9-C10-O11 -73°; C9-C10-O11-C12 -101°; C10-O11-C12-C13 -179°", "delta_e_ev": 0.116}

## NC1(N)CCCCO1

{"conformer": "1", "shape": "H9-N1-C2-N3 63°; N1-C2-N3-H11 -177°; N1 on C2 axial; N3 on C2 equatorial", "delta_e_ev": 0.000}
{"conformer": "2", "shape": "H9-N1-C2-N3 -59°; N1-C2-N3-H11 -168°; N1 on C2 equatorial; N3 on C2 axial", "delta_e_ev": 0.079}
{"conformer": "3", "shape": "H9-N1-C2-N3 49°; N1-C2-N3-H11 -67°; N1 on C2 equatorial; N3 on C2 axial", "delta_e_ev": 0.155}
{"conformer": "4", "shape": "H9-N1-C2-N3 40°; N1-C2-N3-H11 179°", "delta_e_ev": 0.248}
{"conformer": "5", "shape": "H9-N1-C2-N3 174°; N1-C2-N3-H11 -176°", "delta_e_ev": 0.299}